## Calculated tautomers (gas phase, 298.15 K, machine-learned potential, ±0.02 eV)

tautomer A: tautomer B; ΔH (A to B) (eV); ΔG (A to B) (eV)
CC(C)(C)C(O)C(=O)OCCc1ccccc1: CC(C)(C)C(=O)C(O)OCCc1ccccc1; 0.655; 0.608
CC(C)(C)C(O)C(=O)OCCc1ccccc1: CC(C)(C)C(O)=C(O)OCCc1ccccc1; 1.212; 1.200
CC(C)(C)C(O)C(=O)OCN: CC(C)(C)C(O)=C(O)OCN; 1.210; 1.207
CC(C)(C)C(O)C(=O)OCN: CC(C)(C)C(=O)C(O)OCN; 0.624; 0.624
CC(C)(C)C(O)C(=O)OCO: CC(C)(C)C(O)=C(O)OCO; 1.263; 1.235
CC(C)(C)C(O)C(=O)OCO: CC(C)(C)C(=O)C(O)OCO; 0.633; 0.608
CC(C)(C)C(O)C(=O)OCS: CC(C)(C)C(=O)C(O)OCS; 0.669; 0.635
CC(C)(C)C(O)C(=O)OCS: CC(C)(C)C(O)=C(O)OCS; 1.241; 1.229
CC(C)(C)C(O)C(=O)OC[N+](=O)[O-]: CC(C)(C)C(O)=C(O)OC[N+](=O)[O-]; 1.149; 1.149
CC(C)(C)C(O)C(=O)OC[N+](=O)[O-]: CC(C)(C)C(O)=C(O)OC=[N+]([O-])O; 1.734; 1.728
CC(C)(C)C(O)C(=O)OC[N+](=O)[O-]: CC(C)(C)C(=O)C(O)OC[N+](=O)[O-]; 0.578; 0.567
CC(C)(C)C(O)C(=O)OC[N+](=O)[O-]: CC(C)(C)C(O)C(=O)OC=[N+]([O-])O; 0.728; 0.709
CC(C)(C)C(O)C(=O)OCc1ccccc1: CC(C)(C)C(=O)C(O)OCc1ccccc1; 0.660; 0.629
CC(C)(C)C(O)C(=O)OCc1ccccc1: CC(C)(C)C(O)=C(O)OCc1ccccc1; 1.253; 1.239
CC(C)(C)COC(=O)C(O)Br: CC(C)(C)COC(O)=C(O)Br; 1.346; 1.320
CC(C)(C)COC(=O)C(O)Br: CC(C)(C)COC(O)C(=O)Br; 0.520; 0.490
CC(C)(C)COC(=O)C(O)C(=O)O: CC(C)(C)COC(O)C(=O)C(=O)O; 0.892; 0.849
CC(C)(C)COC(=O)C(O)C(=O)O: CC(C)(C)COC(=O)C(O)=C(O)O; 0.508; 0.482
CC(C)(C)COC(=O)C(O)C(=O)O: CC(C)(C)COC(=O)C(=O)C(O)O; 0.870; 0.829
CC(C)(C)COC(=O)C(O)C(F)(F)F: CC(C)(C)COC(O)=C(O)C(F)(F)F; 1.153; 1.138
CC(C)(C)COC(=O)C(O)C(F)(F)F: CC(C)(C)COC(O)C(=O)C(F)(F)F; 0.949; 0.924
CC(C)(C)COC(=O)C(O)C1CC1: CC(C)(C)COC(O)C(=O)C1CC1; 0.485; 0.475
CC(C)(C)COC(=O)C(O)C1CC1: CC(C)(C)COC(O)C(O)=C1CC1; 1.526; 1.510
CC(C)(C)COC(=O)C(O)C1CC1: CC(C)(C)COC(O)=C(O)C1CC1; 1.210; 1.196
CC(C)(C)COC(=O)C(O)C=O: CC(C)(C)COC(=O)C(=O)CO; 0.026; 0.025
CC(C)(C)COC(=O)C(O)C=O: CC(C)(C)COC(O)C(=O)C=O; 0.799; 0.795
CC(C)(C)COC(=O)C(O)C=O: CC(C)(C)COC(O)=C(O)C=O; 0.443; 0.460
CC(C)(C)COC(=O)C(O)C=O: CC(C)(C)COC(=O)C(O)=CO; -0.099; -0.074
CC(C)(C)COC(=O)C(O)Cl: CC(C)(C)COC(O)C(=O)Cl; 0.486; 0.458
CC(C)(C)COC(=O)C(O)Cl: CC(C)(C)COC(O)=C(O)Cl; 1.325; 1.297